# Reaction energies (calculated, isolated molecules, 298.15 K, ±0.9 kcal/mol)

reaction: type | ΔH (kcal/mol) | ΔG (kcal/mol)
COCC(O)C(O)CS(C)=O → COCC(=O)C(O)CS(C)=O + hydrogen, [H][H]: loss of hydrogen from the alcohol | 21.2 | 12.7
COCC(O)C(O)CS(C)=O + methane, C → CC(O)C(O)CS(C)=O + dimethyl ether, COC: exchange of groups with methane | 6.0 | 4.4
COCC(O)C(O)CS(C)=O + chlorine, ClCl → COCC(O)C(O)C(Cl)S(C)=O + hydrogen chloride, Cl: chlorination of a saturated carbon | -23.9 | -22.5
COCC(O)C(O)CS(C)=O + chlorine, ClCl → COCC(O)(Cl)C(O)CS(C)=O + hydrogen chloride, Cl: chlorination of a saturated carbon | -32.6 | -31.5
C=Cc1nncc(Cc2ncncc2OC(F)(F)F)n1 + water, O → OCCc1nncc(Cc2ncncc2OC(F)(F)F)n1: addition of water to the C=C bond | -8.7 | 2.8
C=Cc1nncc(Cc2ncncc2OC(F)(F)F)n1 + hydrogen, [H][H] → CCc1nncc(Cc2ncncc2OC(F)(F)F)n1: hydrogenation of the C=C bond | -28.7 | -20.4
C=Cc1nncc(Cc2ncncc2OC(F)(F)F)n1 + hydrogen chloride, Cl → CC(Cl)c1nncc(Cc2ncncc2OC(F)(F)F)n1: addition of hydrogen chloride to the C=C bond | -12.4 | -1.5
C=Cc1nncc(Cc2ncncc2OC(F)(F)F)n1 + chlorine, ClCl → C=Cc1nncc(Cc2nc(Cl)ncc2OC(F)(F)F)n1 + hydrogen chloride, Cl: chlorination of the aromatic ring | -28.7 | -28.0